Computed positions (Å) and forces (eV/Å, ±0.009), one bond to hydrogen stretched or pressed. Atoms in the order of the SMILES, hydrogens last

molecule	bond	relaxed length (Å)	length (Å)	force on H, away from its neighbour (eV/Å)	energy above the relaxed shape (eV)
Nc1ccc([C@H](N)C(=O)NCBr)cc1	N7–H20	1.01	1.12	-3.21	0.18

Nc1ccc([C@H](N)C(=O)NCBr)cc1

N1: at (-1.98, -3.54, -1.75); force (0.00, 0.02, 0.01)
C2: at (-1.54, -2.31, -1.25); force (-0.03, -0.02, 0.01)
C3: at (-2.27, -1.63, -0.27); force (0.04, -0.01, -0.03)
C4: at (-1.86, -0.39, 0.17); force (-0.02, -0.02, -0.01)
C5: at (-0.72, 0.23, -0.35); force (0.02, 0.02, 0.03)
C6: at (-0.27, 1.57, 0.19); force (-0.13, -0.01, -0.08)
N7: at (0.47, 2.32, -0.82); force (-1.35, -0.21, -2.67)
C8: at (0.60, 1.32, 1.42); force (0.06, -0.01, -0.01)
O9: at (0.13, 1.15, 2.52); force (-0.01, 0.01, -0.01)
N10: at (1.94, 1.26, 1.16); force (-0.02, 0.02, -0.02)
C11: at (2.88, 1.13, 2.19); force (0.02, 0.00, 0.01)
Br12: at (3.53, 2.88, 2.86); force (-0.01, 0.00, 0.00)
C13: at (0.01, -0.45, -1.32); force (0.04, 0.04, 0.00)
C14: at (-0.40, -1.70, -1.78); force (-0.01, -0.04, -0.03)
H15: at (-2.55, -4.06, -1.11); force (0.01, 0.00, 0.00)
H16: at (-1.26, -4.11, -2.15); force (0.00, 0.00, 0.00)
H17: at (-3.16, -2.09, 0.14); force (-0.02, -0.01, 0.01)
H18: at (-2.43, 0.12, 0.94); force (0.00, 0.01, 0.02)
H19: at (-1.15, 2.09, 0.57); force (0.00, 0.00, 0.00)
H20: at (-0.08, 2.28, -1.79); force (1.51, 0.17, 2.83)
H21: at (0.54, 3.29, -0.55); force (-0.08, 0.04, -0.08)
H22: at (2.22, 1.57, 0.23); force (0.00, -0.01, 0.02)
H23: at (3.78, 0.62, 1.86); force (-0.01, 0.00, 0.00)
H24: at (2.42, 0.65, 3.05); force (0.00, 0.00, 0.00)
H25: at (0.90, 0.00, -1.73); force (-0.01, 0.00, 0.01)
H26: at (0.18, -2.21, -2.54); force (-0.01, 0.01, 0.01)